## Computed conformers (isolated molecules, atoms numbered as in the SMILES, hydrogens last, ±0.004 eV)

### O/N=C\c1nc[nH]n1

conformer	shape	ΔE (eV)
1	H9-O1-N2-C3 0°; N2-C3-C4-N5 -1°; hydrogen bond O1-H···N5 1.83 Å	0.000
2	H9-O1-N2-C3 0°; N2-C3-C4-N5 179°; hydrogen bond O1-H···N8 1.83 Å	0.038
3	H9-O1-N2-C3 180°; N2-C3-C4-N5 -180°	0.100
4	H9-O1-N2-C3 -180°; N2-C3-C4-N5 0°	0.131

### CO[C@H](CO)[Si@](CC#N)(CNC(C)=O)c1ccnnn1

conformer	shape	ΔE (eV)
1	C1-O2-C3-C4 -79°; O2-C3-C4-O5 -87°; C3-C4-O5-H27 66°; O2-C3-Si6-C7 177°; C3-Si6-C7-C8 55°; hydrogen bond O5-H···O14 1.79 Å	0.000
2	C1-O2-C3-C4 -69°; O2-C3-C4-O5 99°; C3-C4-O5-H27 77°; O2-C3-Si6-C7 -49°; C3-Si6-C7-C8 -84°; hydrogen bond O5-H···O14 1.97 Å	0.151
3	C1-O2-C3-C4 -82°; O2-C3-C4-O5 -55°; C3-C4-O5-H27 54°; O2-C3-Si6-C7 66°; C3-Si6-C7-C8 -160°; hydrogen bond N11-H···N9 2.29 Å	0.205
4	C1-O2-C3-C4 -93°; O2-C3-C4-O5 -68°; C3-C4-O5-H27 64°; O2-C3-Si6-C7 159°; C3-Si6-C7-C8 173°; hydrogen bond N11-H···O2 2.24 Å	0.223
5	C1-O2-C3-C4 -86°; O2-C3-C4-O5 73°; C3-C4-O5-H27 -175°; O2-C3-Si6-C7 -57°; C3-Si6-C7-C8 166°	0.319